Proton affinity by substituent, calculated (isolated molecules, 298.15 K, ±0.03 eV)

substituent: molecule | product | proton affinity (eV)
- cyano: N#Cc1ncc(Cc2ccccc2)cn1 | N#Cc1ncc(Cc2ccccc2)c[nH+]1 | 8.975
- nitro: O=[N+]([O-])c1ncc(Cc2ccccc2)cn1 | O=[N+]([O-])c1ncc(Cc2ccccc2)c[nH+]1 | 9.032
- trifluoromethyl: FC(F)(F)c1ncc(Cc2ccccc2)cn1 | FC(F)(F)c1ncc(Cc2ccccc2)c[nH+]1 | 9.166
- bromo: Brc1ncc(Cc2ccccc2)cn1 | Brc1ncc(Cc2ccccc2)c[nH+]1 | 9.365
- carboxy: O=C(O)c1ncc(Cc2ccccc2)cn1 | O=C(O)c1ncc(Cc2ccccc2)c[nH+]1 | 9.501
- acetoxy: CC(=O)Oc1ncc(Cc2ccccc2)cn1 | CC(=O)Oc1ncc(Cc2ccccc2)c[nH+]1 | 9.711
- amino: Nc1ncc(Cc2ccccc2)cn1 | Nc1ncc(Cc2ccccc2)c[nH+]1 | 9.753
- tert-butyl: CC(C)(C)c1ncc(Cc2ccccc2)cn1 | CC(C)(C)c1ncc(Cc2ccccc2)c[nH+]1 | 9.891